Calculated electron affinities of radicals (isolated molecules, 298.15 K, machine-learned potential, ±2 kJ/mol):

radical,anion,electron affinity (kJ/mol)
CCCC=CC(=O)[CH]N,CCCC=CC(=O)[CH-]N,120.9
CN(C)[CH]C(=O)C=CCC1CC1,CN(C)[CH-]C(=O)C=CCC1CC1,124.8
CCCC=CC(=O)[CH]N(C)C,CCCC=CC(=O)[CH-]N(C)C,133.4
CCCC=CC(=O)C[NH],CCCC=CC(=O)C[NH-],133.8
CN(C)[CH]C(=O)C=CCC#N,CN(C)[CH-]C(=O)C=CCC#N,156.9
[CH2]C(=O)NCC(=O)C=CCCC,[CH2-]C(=O)NCC(=O)C=CCCC,169.0
CCCC=CC(=O)[CH]C1CC1,CCCC=CC(=O)[CH-]C1CC1,170.2
CC[CH]C(=O)C=CCCC,CC[CH-]C(=O)C=CCCC,179.8
CCCC=CC(=O)[CH]S,CCCC=CC(=O)[CH-]S,180.9
CCCC=CC(=O)[CH]NC(C)=O,CCCC=CC(=O)[CH-]NC(C)=O,191.3
CCCC=CC(=O)[CH]Cc1ccccc1,CCCC=CC(=O)[CH-]Cc1ccccc1,205.5
[CH2]S(=O)(=O)CC(=O)C=CCCC,[CH2-]S(=O)(=O)CC(=O)C=CCCC,240.7
CCCC=CC(=O)C[S],CCCC=CC(=O)C[S-],245.3
CN(C)CC(=O)C=C[CH]C(=O)O,CN(C)CC(=O)C=C[CH-]C(=O)O,251.6
CN(C)CC(=O)C=C[CH]C#N,CN(C)CC(=O)C=C[CH-]C#N,251.9
CCCC=CC(=O)C[N]C(C)=O,CCCC=CC(=O)C[N-]C(C)=O,296.3
CCCC=CC(=O)[CH]S(C)(=O)=O,CCCC=CC(=O)[CH-]S(C)(=O)=O,309.0
CN(C)CC(=O)C=CCC([O])=O,CN(C)CC(=O)C=CCC(=O)[O-],369.4